# Electron affinities of radicals, computed (isolated molecules, 298.15 K, from a machine-learned potential, ±0.5 kcal/mol)

| radical | anion | electron affinity (kcal/mol) |
| --- | --- | --- |
| CC(=O)[C](O)C1CC1 | CC(=O)[C-](O)C1CC1 | 28.5 |
| CC(=O)[C](O)C(C)C | CC(=O)[C-](O)C(C)C | 30.1 |
| CC(=O)[C](O)C1CCC1 | CC(=O)[C-](O)C1CCC1 | 31.5 |
| [CH2]C(=O)C(O)C1CC1 | [CH2-]C(=O)C(O)C1CC1 | 53.1 |
| [CH2]C(=O)C(O)C(C)C | [CH2-]C(=O)C(O)C(C)C | 53.4 |
| [CH2]C(=O)C(O)C1CCC1 | [CH2-]C(=O)C(O)C1CCC1 | 53.4 |
| CC(=O)C([O])C(C)C | CC(=O)C([O-])C(C)C | 55.4 |
| CC(=O)C([O])C1CCC1 | CC(=O)C([O-])C1CCC1 | 56.5 |
| CC(=O)C([O])C1CC1 | CC(=O)C([O-])C1CC1 | 56.8 |